Calculated tautomeric equilibria (gas phase, 298.15 K, ±0.4 kcal/mol)

tautomer A	tautomer B	ΔH (A to B) (kcal/mol)	ΔG (A to B) (kcal/mol)
NCC(=O)OCC1CC1	NC=C(O)OCC1CC1	26.1	25.9
NCC(=O)OCC1CC1	N=CC(O)OCC1CC1	22.0	22.5
CC(=N)C1CO1	C=C(N)C1CO1	2.4	3.0
CC(=N)C1CO1	CC(N)=C1CO1	14.1	13.8
CN(C)C(=O)CC=O	CN(C)C(O)=CC=O	0.4	1.7
CN(C)C(=O)CC=O	CN(C)C(=O)C=CO	-3.6	-2.6